## Electron affinities of radicals, calculated (gas phase, 298.15 K, ±0.5 kcal/mol)

radical: anion; electron affinity (kcal/mol)
[C]#Cc1cc(C)[nH]n1: [C-]#Cc1cc(C)[nH]n1; 68.6
C#CC1=N[N]C(C)=C1: C#Cc1cc(C)[n-]n1; 68.6
C[N+]([O-])=CC[O]: C[N+]([O-])=CC[O-]; 56.3
O=c1ccn([S])cc1: O=c1ccn([S-])cc1; 65.4